Bond dissociation enthalpies of COC(=O)c1cc(S)ccn1, computed (isolated molecules, 298.15 K, machine-learned potential, ±2 kJ/mol)

bond: radicals formed; bond dissociation enthalpy (kJ/mol)
C-H: COC(=O)c1[c]c(S)ccn1 + hydrogen atom, [H]; 480.9
C-H: COC(=O)c1cc(S)[c]cn1 + hydrogen atom, [H]; 476.5
C-H: COC(=O)c1cc(S)c[c]n1 + hydrogen atom, [H]; 450.5
C-O: methoxy radical, C[O] + O=[C]c1cc(S)ccn1; 421.1
C-C: CO[C]=O + Sc1c[c]ncc1; 419.0
C-H: [CH2]OC(=O)c1cc(S)ccn1 + hydrogen atom, [H]; 414.8
C-S: COC(=O)c1c[c]ccn1 + sulfanyl radical, [SH]; 368.6
C-O: methyl radical, [CH3] + [O]C(=O)c1cc(S)ccn1; 367.3
S-H: COC(=O)c1cc([S])ccn1 + hydrogen atom, [H]; 354.6